Computed conformers (gas phase, atoms numbered as in the SMILES, hydrogens last, ±0.4 kJ/mol):

C#CCCC=C:

conformer	shape	energy above the lowest (kJ/mol)
1	C2-C3-C4-C5 -63°; C3-C4-C5-C6 -121°	0.00
2	C2-C3-C4-C5 -178°; C3-C4-C5-C6 -117°	0.15
3	C2-C3-C4-C5 66°; C3-C4-C5-C6 -118°	1.68

CS[C@H]1CCC[C@H](Cl)N1:

conformer	shape	energy above the lowest (kJ/mol)
1	C1-S2-C3-C4 -58°; S2 on C3 equatorial; Cl8 on C7 axial	0.00
2	C1-S2-C3-C4 159°; S2 on C3 equatorial; Cl8 on C7 axial	6.10

CS[C@H]1CCC[C@@H](Cl)N1:

conformer	shape	energy above the lowest (kJ/mol)
1	C1-S2-C3-C4 -61°; S2 on C3 equatorial; Cl8 on C7 equatorial	0.00
2	C1-S2-C3-C4 173°; S2 on C3 equatorial; Cl8 on C7 equatorial	2.49
3	C1-S2-C3-C4 81°; S2 on C3 equatorial; Cl8 on C7 equatorial	7.27
4	C1-S2-C3-C4 170°; S2 on C3 equatorial; Cl8 on C7 equatorial	7.54
5	C1-S2-C3-C4 -54°	8.69

C=CC[C@@H]1CC[C@H](c2cccs2)CC1:

conformer	shape	energy above the lowest (kJ/mol)
1	C1-C2-C3-C4 -121°; C2-C3-C4-C5 -172°; C6-C7-C8-C9 115°; C3 on C4 equatorial; C8 on C7 axial	0.00
2	C1-C2-C3-C4 -119°; C2-C3-C4-C5 -173°; C6-C7-C8-C9 -61°; C3 on C4 equatorial; C8 on C7 axial	2.73
3	C1-C2-C3-C4 -9°; C2-C3-C4-C5 -72°; C6-C7-C8-C9 117°; C3 on C4 equatorial; C8 on C7 axial	4.96
4	C1-C2-C3-C4 118°; C2-C3-C4-C5 -67°; C6-C7-C8-C9 110°	16.39
5	C1-C2-C3-C4 -118°; C2-C3-C4-C5 -168°; C6-C7-C8-C9 117°	17.02

C=CC[C@@H]1CC[C@@H](c2cccs2)CC1:

conformer	shape	energy above the lowest (kJ/mol)
1	C1-C2-C3-C4 -119°; C2-C3-C4-C5 -174°; C6-C7-C8-C9 -118°; C3 on C4 equatorial; C8 on C7 equatorial	0.00
2	C1-C2-C3-C4 -112°; C2-C3-C4-C5 -63°; C6-C7-C8-C9 -119°; C3 on C4 equatorial; C8 on C7 equatorial	2.16
3	C1-C2-C3-C4 -114°; C2-C3-C4-C5 62°; C6-C7-C8-C9 -118°; C3 on C4 equatorial; C8 on C7 equatorial	3.43
4	C1-C2-C3-C4 -112°; C2-C3-C4-C5 -63°; C6-C7-C8-C9 62°; C3 on C4 equatorial; C8 on C7 equatorial	4.30
5	C1-C2-C3-C4 -10°; C2-C3-C4-C5 -71°; C6-C7-C8-C9 -125°; C3 on C4 equatorial; C8 on C7 equatorial	5.05

CCO[C@H]1CC[C@H]2CCCCC[C@H]21:

conformer	shape	energy above the lowest (kJ/mol)
1	C1-C2-O3-C4 176°; C2-O3-C4-C5 79°	0.00
2	C1-C2-O3-C4 -180°; C2-O3-C4-C5 172°	5.36
3	C1-C2-O3-C4 178°; C2-O3-C4-C5 71°	7.87
4	C1-C2-O3-C4 -180°; C2-O3-C4-C5 82°	9.09
5	C1-C2-O3-C4 -82°; C2-O3-C4-C5 168°	11.94